Enthalpies of homolysis (computed, isolated molecules, 298.15 K, ±0.5 kcal/mol):

C=CC(OC)OC(C)=N:

| bond | radicals formed | enthalpy of homolysis (kcal/mol) |
| --- | --- | --- |
| C-C | [CH]=C (vinyl radical) + CO[CH]OC(C)=N | 99.8 |
| C-O | C=C[CH]OC(C)=N + C[O] (methoxy radical) | 74.4 |
| C-O | C=CC([O])OC(C)=N + [CH3] (methyl radical) | 83.8 |
| C-O | C=C[CH]OC + CC(=N)[O] | 66.3 |
| C-O | C=CC([O])OC + C[C]=N | 95.9 |
| C-C | C=CC(OC)O[C]=N + [CH3] (methyl radical) | 94.0 |
| C-H | [CH]=CC(OC)OC(C)=N + [H] (hydrogen atom) | 111.8 |
| C-H | C=[C]C(OC)OC(C)=N + [H] (hydrogen atom) | 111.1 |
| C-H | C=C[C](OC)OC(C)=N + [H] (hydrogen atom) | 85.7 |
| C-H | [CH2]OC(C=C)OC(C)=N + [H] (hydrogen atom) | 97.7 |
| C-H | [CH2]C(=N)OC(C=C)OC + [H] (hydrogen atom) | 97.0 |
| N-H | C=CC(OC)OC(C)=[N] + [H] (hydrogen atom) | 97.6 |

CN(C)CNCC(N)=O:

| bond | radicals formed | enthalpy of homolysis (kcal/mol) |
| --- | --- | --- |
| C-N | [CH3] (methyl radical) + C[N]CNCC(N)=O | 78.1 |
| C-N | C[N]C + [CH2]NCC(N)=O | 75.3 |
| C-N | [CH2]N(C)C + [NH]CC(N)=O | 76.5 |
| C-N | CN(C)C[NH] + [CH2]C(N)=O | 81.3 |
| C-C | [CH2]NCN(C)C + N[C]=O | 81.4 |
| C-N | CN(C)CNC[C]=O + [NH2] (amino radical) | 98.8 |
| C-H | [CH2]N(C)CNCC(N)=O + [H] (hydrogen atom) | 93.0 |
| C-H | CN(C)[CH]NCC(N)=O + [H] (hydrogen atom) | 91.5 |
| N-H | CN(C)C[N]CC(N)=O + [H] (hydrogen atom) | 94.1 |
| C-H | CN(C)CN[CH]C(N)=O + [H] (hydrogen atom) | 85.8 |
| N-H | CN(C)CNCC([NH])=O + [H] (hydrogen atom) | 114.1 |

SC1CCCCCN1:

| bond | radicals formed | enthalpy of homolysis (kcal/mol) |
| --- | --- | --- |
| C-S | [SH] (sulfanyl radical) + [CH]1CCCCCN1 | 66.4 |
| S-H | [S]C1CCCCCN1 + [H] (hydrogen atom) | 85.8 |
| C-H | S[C]1CCCCCN1 + [H] (hydrogen atom) | 85.9 |
| C-H | SC1[CH]CCCCN1 + [H] (hydrogen atom) | 94.7 |
| C-H | SC1C[CH]CCCN1 + [H] (hydrogen atom) | 95.6 |
| C-H | SC1CC[CH]CCN1 + [H] (hydrogen atom) | 96.5 |
| C-H | SC1CCC[CH]CN1 + [H] (hydrogen atom) | 96.8 |
| C-H | SC1CCCC[CH]N1 + [H] (hydrogen atom) | 91.5 |
| N-H | SC1CCCCC[N]1 + [H] (hydrogen atom) | 95.2 |

OC(O)(CF)C1CC1:

| bond | radicals formed | enthalpy of homolysis (kcal/mol) |
| --- | --- | --- |
| C-O | [OH] (hydroxyl radical) + O[C](CF)C1CC1 | 98.1 |
| C-C | O[C](O)C1CC1 + [CH2]F | 90.7 |
| C-F | [CH2]C(O)(O)C1CC1 + [F] (fluorine atom) | 113.3 |
| C-C | O[C](O)CF + [CH]1CC1 | 98.2 |
| O-H | [O]C(O)(CF)C1CC1 + [H] (hydrogen atom) | 108.9 |
| C-H | OC(O)([CH]F)C1CC1 + [H] (hydrogen atom) | 102.4 |
| C-H | OC(O)(CF)[C]1CC1 + [H] (hydrogen atom) | 108.9 |
| C-H | OC(O)(CF)C1[CH]C1 + [H] (hydrogen atom) | 109.2 |

OCc1nc(Cl)cs1:

| bond | radicals formed | enthalpy of homolysis (kcal/mol) |
| --- | --- | --- |
| C-O | [OH] (hydroxyl radical) + [CH2]c1nc(Cl)cs1 | 79.8 |
| C-C | [CH2]O + Clc1cs[c]n1 | 101.1 |
| C-Cl | OCc1n[c]cs1 + [Cl] (chlorine atom) | 97.1 |
| O-H | [O]Cc1nc(Cl)cs1 + [H] (hydrogen atom) | 105.6 |
| C-H | O[CH]c1nc(Cl)cs1 + [H] (hydrogen atom) | 78.3 |
| C-H | OCc1nc(Cl)[c]s1 + [H] (hydrogen atom) | 120.3 |

CCc1ccc(Br)s1:

| bond | radicals formed | enthalpy of homolysis (kcal/mol) |
| --- | --- | --- |
| C-C | [CH3] (methyl radical) + [CH2]c1ccc(Br)s1 | 74.6 |
| C-C | [CH2]C (ethyl radical) + Brc1cc[c]s1 | 107.5 |
| C-Br | CCc1cc[c]s1 + [Br] (bromine atom) | 83.7 |
| C-H | [CH2]Cc1ccc(Br)s1 + [H] (hydrogen atom) | 101.7 |
| C-H | C[CH]c1ccc(Br)s1 + [H] (hydrogen atom) | 83.7 |
| C-H | CCc1[c]cc(Br)s1 + [H] (hydrogen atom) | 115.1 |
| C-H | CCc1c[c]c(Br)s1 + [H] (hydrogen atom) | 116.6 |

ClCC1C=CC1:

| bond | radicals formed | enthalpy of homolysis (kcal/mol) |
| --- | --- | --- |
| C-Cl | [Cl] (chlorine atom) + [CH2]C1C=CC1 | 84.8 |
| C-C | [CH2]Cl + [CH]1C=CC1 | 80.4 |
| C-H | Cl[CH]C1C=CC1 + [H] (hydrogen atom) | 97.3 |
| C-H | ClC[C]1C=CC1 + [H] (hydrogen atom) | 89.9 |
| C-H | ClCC1[C]=CC1 + [H] (hydrogen atom) | 111.8 |
| C-H | ClCC1C=[C]C1 + [H] (hydrogen atom) | 111.6 |
| C-H | ClCC1[CH]C=C1 + [H] (hydrogen atom) | 91.2 |

FCCc1ccncc1:

| bond | radicals formed | enthalpy of homolysis (kcal/mol) |
| --- | --- | --- |
| C-F | [F] (fluorine atom) + [CH2]Cc1ccncc1 | 113.1 |
| C-C | [CH2]F + [CH2]c1ccncc1 | 80.4 |
| C-C | [CH2]CF + [c]1ccncc1 | 103.1 |
| C-H | F[CH]Cc1ccncc1 + [H] (hydrogen atom) | 99.9 |
| C-H | FC[CH]c1ccncc1 + [H] (hydrogen atom) | 90.7 |
| C-H | FCCc1[c]cncc1 + [H] (hydrogen atom) | 113.2 |
| C-H | FCCc1c[c]ncc1 + [H] (hydrogen atom) | 107.4 |